# Electron affinities of radicals, computed (isolated molecules, 298.15 K, machine-learned potential, ±0.5 kcal/mol)

{"radical": "CC(=O)[CH]NC(=O)OCN(C)C", "anion": "CC(=O)[CH-]NC(=O)OCN(C)C", "electron_affinity_kcal_per_mol": 39.4}
{"radical": "CC(=O)[CH]NC(=O)OCN", "anion": "CC(=O)[CH-]NC(=O)OCN", "electron_affinity_kcal_per_mol": 40.0}
{"radical": "[CH2]C(=O)NCOC(=O)NCC(C)=O", "anion": "[CH2-]C(=O)NCOC(=O)NCC(C)=O", "electron_affinity_kcal_per_mol": 48.1}
{"radical": "[CH2]C(=O)CNC(=O)OCN(C)C", "anion": "[CH2-]C(=O)CNC(=O)OCN(C)C", "electron_affinity_kcal_per_mol": 53.9}
{"radical": "[CH2]C(=O)CNC(=O)OCN", "anion": "[CH2-]C(=O)CNC(=O)OCN", "electron_affinity_kcal_per_mol": 56.1}
{"radical": "[CH2]C(=O)CNC(=O)OCNC(C)=O", "anion": "[CH2-]C(=O)CNC(=O)OCNC(C)=O", "electron_affinity_kcal_per_mol": 57.5}
{"radical": "CC(=O)C[N]C(=O)OCN", "anion": "CC(=O)C[N-]C(=O)OCN", "electron_affinity_kcal_per_mol": 69.6}
{"radical": "CC(=O)C[N]C(=O)OCN(C)C", "anion": "CC(=O)C[N-]C(=O)OCN(C)C", "electron_affinity_kcal_per_mol": 72.6}
{"radical": "CC(=O)CNC(=O)OC[N]C(C)=O", "anion": "CC(=O)CNC(=O)OC[N-]C(C)=O", "electron_affinity_kcal_per_mol": 75.6}
{"radical": "CC(=O)C[N]C(=O)OCNC(C)=O", "anion": "CC(=O)C[N-]C(=O)OCNC(C)=O", "electron_affinity_kcal_per_mol": 82.1}